# Tautomeric equilibria (computed, isolated molecules, 298.15 K, machine-learned potential, ±2 kJ/mol)

tautomer A: tautomer B | ΔH (A to B) (kJ/mol) | ΔG (A to B) (kJ/mol) | B at equilibrium (%)
- CC(=O)CC1CCCC1: C=C(O)CC1CCCC1 | 49 | 52 | <1
- CC(=O)CC1CCCC1: CC(O)=CC1CCCC1 | 44 | 46 | <1
- CC(=O)NC1CCC(C#N)C1: C=C(O)NC1CCC(C#N)C1 | 105 | 109 | <1
- CC(=O)NC1CCC(C#N)C1: CC(O)=NC1CCC(C#N)C1 | 53 | 53 | <1
- CC(=O)NC1CCC(C(=O)O)C1: C=C(O)NC1CCC(=C(O)O)C1 | 215 | 214 | <1
- CC(=O)NC1CCC(C(=O)O)C1: C=C(O)NC1CCC(C(=O)O)C1 | 115 | 116 | <1
- CC(=O)NC1CCC(C(=O)O)C1: CC(O)=NC1CCC(C(=O)O)C1 | 64 | 62 | <1
- CC(=O)NC1CCC(C(=O)O)C1: CC(O)=NC1CCC(=C(O)O)C1 | 166 | 161 | <1
- CC(=O)NC1CCC(C(F)F)C1: C=C(O)NC1CCC(C(F)F)C1 | 102 | 105 | <1
- CC(=O)NC1CCC(C(F)F)C1: CC(O)=NC1CCC(C(F)F)C1 | 52 | 52 | <1
- CC(=O)NC1CCC(C(N)=O)C1: CC(=O)NC1CCC(=C(N)O)C1 | 108 | 106 | <1
- CC(=O)NC1CCC(C(N)=O)C1: CC(O)=NC1CCC(=C(N)O)C1 | 161 | 159 | <1
- CC(=O)NC1CCC(C(N)=O)C1: CC(O)=NC1CCC(C(=N)O)C1 | 116 | 118 | <1
- CC(=O)NC1CCC(C(N)=O)C1: CC(O)=NC1CCC(C(N)=O)C1 | 64 | 68 | <1
- CC(=O)NC1CCC(CO)C1: C=C(O)NC1CCC(CO)C1 | 106 | 109 | <1
- CC(=O)NC1CCC(CO)C1: CC(O)=NC1CCC(CO)C1 | 55 | 59 | <1